# Bond strengths, calculated (isolated molecules, 298.15 K, some bonds left out, ±2 kJ/mol)

## COCCC(=O)F

{"bond": "C-O", "radicals_formed": "[CH3] + [O]CCC(=O)F", "bond_dissociation_enthalpy_kj_per_mol": 353.7}
{"bond": "C-O", "radicals_formed": "C[O] + [CH2]CC(=O)F", "bond_dissociation_enthalpy_kj_per_mol": 358.6}
{"bond": "C-C", "radicals_formed": "[CH2]OC + [CH2]C(=O)F", "bond_dissociation_enthalpy_kj_per_mol": 347.1}
{"bond": "C-C", "radicals_formed": "[CH2]COC + O=[C]F", "bond_dissociation_enthalpy_kj_per_mol": 406.7}
{"bond": "C-F", "radicals_formed": "COCC[C]=O + [F]", "bond_dissociation_enthalpy_kj_per_mol": 510.1}
{"bond": "C-H", "radicals_formed": "[CH2]OCCC(=O)F + [H]", "bond_dissociation_enthalpy_kj_per_mol": 405.3}
{"bond": "C-H", "radicals_formed": "CO[CH]CC(=O)F + [H]", "bond_dissociation_enthalpy_kj_per_mol": 399.9}
{"bond": "C-H", "radicals_formed": "COC[CH]C(=O)F + [H]", "bond_dissociation_enthalpy_kj_per_mol": 398.0}

## CN(C)c1ncc(CN)cn1

{"bond": "C-N", "radicals_formed": "[CH3] + C[N]c1ncc(CN)cn1", "bond_dissociation_enthalpy_kj_per_mol": 343.8}
{"bond": "C-N", "radicals_formed": "C[N]C + NCc1cn[c]nc1", "bond_dissociation_enthalpy_kj_per_mol": 429.0}
{"bond": "C-C", "radicals_formed": "CN(C)c1nc[c]cn1 + [CH2]N", "bond_dissociation_enthalpy_kj_per_mol": 409.9}
{"bond": "C-N", "radicals_formed": "[CH2]c1cnc(N(C)C)nc1 + [NH2]", "bond_dissociation_enthalpy_kj_per_mol": 304.7}
{"bond": "C-H", "radicals_formed": "[CH2]N(C)c1ncc(CN)cn1 + [H]", "bond_dissociation_enthalpy_kj_per_mol": 381.1}
{"bond": "C-H", "radicals_formed": "CN(C)c1n[c]c(CN)cn1 + [H]", "bond_dissociation_enthalpy_kj_per_mol": 439.6}
{"bond": "C-H", "radicals_formed": "CN(C)c1ncc([CH]N)cn1 + [H]", "bond_dissociation_enthalpy_kj_per_mol": 341.2}
{"bond": "N-H", "radicals_formed": "CN(C)c1ncc(C[NH])cn1 + [H]", "bond_dissociation_enthalpy_kj_per_mol": 421.2}

## CC(=O)Nc1ncc(C(F)(F)F)cn1

{"bond": "C-C", "radicals_formed": "[CH3] + O=[C]Nc1ncc(C(F)(F)F)cn1", "bond_dissociation_enthalpy_kj_per_mol": 372.6}
{"bond": "C-N", "radicals_formed": "C[C]=O + [NH]c1ncc(C(F)(F)F)cn1", "bond_dissociation_enthalpy_kj_per_mol": 390.3}
{"bond": "C-N", "radicals_formed": "CC([NH])=O + FC(F)(F)c1cn[c]nc1", "bond_dissociation_enthalpy_kj_per_mol": 476.2}
{"bond": "C-C", "radicals_formed": "CC(=O)Nc1nc[c]cn1 + F[C](F)F", "bond_dissociation_enthalpy_kj_per_mol": 466.4}
{"bond": "C-F", "radicals_formed": "CC(=O)Nc1ncc([C](F)F)cn1 + [F]", "bond_dissociation_enthalpy_kj_per_mol": 501.6}
{"bond": "C-H", "radicals_formed": "[CH2]C(=O)Nc1ncc(C(F)(F)F)cn1 + [H]", "bond_dissociation_enthalpy_kj_per_mol": 410.1}
{"bond": "N-H", "radicals_formed": "CC(=O)[N]c1ncc(C(F)(F)F)cn1 + [H]", "bond_dissociation_enthalpy_kj_per_mol": 454.6}
{"bond": "C-H", "radicals_formed": "CC(=O)Nc1n[c]c(C(F)(F)F)cn1 + [H]", "bond_dissociation_enthalpy_kj_per_mol": 450.5}

## C#CC1COC(OC)C1

{"bond": "C-C", "radicals_formed": "[C]#C + COC1C[CH]CO1", "bond_dissociation_enthalpy_kj_per_mol": 513.8}
{"bond": "C-O", "radicals_formed": "C#CC1C[CH]OC1 + C[O]", "bond_dissociation_enthalpy_kj_per_mol": 376.2}
{"bond": "C-O", "radicals_formed": "C#CC1COC([O])C1 + [CH3]", "bond_dissociation_enthalpy_kj_per_mol": 354.2}
{"bond": "C-H", "radicals_formed": "[C]#CC1COC(OC)C1 + [H]", "bond_dissociation_enthalpy_kj_per_mol": 558.3}
{"bond": "C-H", "radicals_formed": "C#C[C]1COC(OC)C1 + [H]", "bond_dissociation_enthalpy_kj_per_mol": 362.2}
{"bond": "C-H", "radicals_formed": "C#CC1[CH]OC(OC)C1 + [H]", "bond_dissociation_enthalpy_kj_per_mol": 400.4}
{"bond": "C-H", "radicals_formed": "C#CC1CO[C](OC)C1 + [H]", "bond_dissociation_enthalpy_kj_per_mol": 405.4}
{"bond": "C-H", "radicals_formed": "C#CC1COC(O[CH2])C1 + [H]", "bond_dissociation_enthalpy_kj_per_mol": 406.4}
{"bond": "C-H", "radicals_formed": "C#CC1[CH]C(OC)OC1 + [H]", "bond_dissociation_enthalpy_kj_per_mol": 423.2}

## CC(=O)Oc1cccnc1C#N

{"bond": "C-C", "radicals_formed": "[CH3] + N#Cc1ncccc1O[C]=O", "bond_dissociation_enthalpy_kj_per_mol": 403.5}
{"bond": "C-O", "radicals_formed": "C[C]=O + N#Cc1ncccc1[O]", "bond_dissociation_enthalpy_kj_per_mol": 329.9}
{"bond": "C-O", "radicals_formed": "CC([O])=O + N#Cc1[c]cccn1", "bond_dissociation_enthalpy_kj_per_mol": 421.3}
{"bond": "C-C", "radicals_formed": "CC(=O)Oc1[c]nccc1 + [C]#N", "bond_dissociation_enthalpy_kj_per_mol": 529.3}
{"bond": "C-H", "radicals_formed": "[CH2]C(=O)Oc1cccnc1C#N + [H]", "bond_dissociation_enthalpy_kj_per_mol": 414.2}
{"bond": "C-H", "radicals_formed": "CC(=O)Oc1[c]ccnc1C#N + [H]", "bond_dissociation_enthalpy_kj_per_mol": 481.0}
{"bond": "C-H", "radicals_formed": "CC(=O)Oc1c[c]cnc1C#N + [H]", "bond_dissociation_enthalpy_kj_per_mol": 475.9}
{"bond": "C-H", "radicals_formed": "CC(=O)Oc1cc[c]nc1C#N + [H]", "bond_dissociation_enthalpy_kj_per_mol": 456.4}

## CC(CO)OO

{"bond": "C-O", "radicals_formed": "[CH2]C(C)OO + [OH]", "bond_dissociation_enthalpy_kj_per_mol": 402.1}
{"bond": "C-O", "radicals_formed": "C[CH]CO + [O]O", "bond_dissociation_enthalpy_kj_per_mol": 304.0}
{"bond": "O-O", "radicals_formed": "CC([O])CO + [OH]", "bond_dissociation_enthalpy_kj_per_mol": 186.4}
{"bond": "C-H", "radicals_formed": "[CH2]C(CO)OO + [H]", "bond_dissociation_enthalpy_kj_per_mol": 430.1}
{"bond": "C-H", "radicals_formed": "CC([CH]O)OO + [H]", "bond_dissociation_enthalpy_kj_per_mol": 397.3}
{"bond": "O-H", "radicals_formed": "CC(C[O])OO + [H]", "bond_dissociation_enthalpy_kj_per_mol": 442.7}
{"bond": "O-H", "radicals_formed": "CC(CO)O[O] + [H]", "bond_dissociation_enthalpy_kj_per_mol": 357.5}

## COC1NCCC(OC(F)(F)F)N1

{"bond": "C-O", "radicals_formed": "[CH3] + [O]C1NCCC(OC(F)(F)F)N1", "bond_dissociation_enthalpy_kj_per_mol": 363.7}
{"bond": "C-O", "radicals_formed": "COC1N[CH]CCN1 + [O]C(F)(F)F", "bond_dissociation_enthalpy_kj_per_mol": 411.1}
{"bond": "C-O", "radicals_formed": "COC1NCCC([O])N1 + F[C](F)F", "bond_dissociation_enthalpy_kj_per_mol": 446.0}
{"bond": "C-F", "radicals_formed": "COC1NCCC(O[C](F)F)N1 + [F]", "bond_dissociation_enthalpy_kj_per_mol": 535.8}
{"bond": "C-H", "radicals_formed": "[CH2]OC1NCCC(OC(F)(F)F)N1 + [H]", "bond_dissociation_enthalpy_kj_per_mol": 407.4}
{"bond": "C-H", "radicals_formed": "CO[C]1NCCC(OC(F)(F)F)N1 + [H]", "bond_dissociation_enthalpy_kj_per_mol": 391.9}
{"bond": "N-H", "radicals_formed": "COC1[N]CCC(OC(F)(F)F)N1 + [H]", "bond_dissociation_enthalpy_kj_per_mol": 410.5}
{"bond": "C-H", "radicals_formed": "COC1N[CH]CC(OC(F)(F)F)N1 + [H]", "bond_dissociation_enthalpy_kj_per_mol": 400.4}
{"bond": "C-H", "radicals_formed": "COC1NC[CH]C(OC(F)(F)F)N1 + [H]", "bond_dissociation_enthalpy_kj_per_mol": 427.6}
{"bond": "C-H", "radicals_formed": "COC1NCC[C](OC(F)(F)F)N1 + [H]", "bond_dissociation_enthalpy_kj_per_mol": 406.4}
{"bond": "N-H", "radicals_formed": "COC1[N]C(OC(F)(F)F)CCN1 + [H]", "bond_dissociation_enthalpy_kj_per_mol": 423.0}

## COCN(C)C=COc1ccccc1

{"bond": "C-O", "radicals_formed": "[CH3] + CN(C=COc1ccccc1)C[O]", "bond_dissociation_enthalpy_kj_per_mol": 352.8}
{"bond": "C-O", "radicals_formed": "C[O] + [CH2]N(C)C=COc1ccccc1", "bond_dissociation_enthalpy_kj_per_mol": 339.4}
{"bond": "C-N", "radicals_formed": "[CH2]OC + C[N]C=COc1ccccc1", "bond_dissociation_enthalpy_kj_per_mol": 275.5}
{"bond": "C-N", "radicals_formed": "COC[N]C=COc1ccccc1 + [CH3]", "bond_dissociation_enthalpy_kj_per_mol": 274.7}
{"bond": "C-N", "radicals_formed": "C[N]COC + [CH]=COc1ccccc1", "bond_dissociation_enthalpy_kj_per_mol": 406.5}
{"bond": "C-O", "radicals_formed": "[CH]=CN(C)COC + [O]c1ccccc1", "bond_dissociation_enthalpy_kj_per_mol": 323.3}
{"bond": "C-O", "radicals_formed": "COCN(C)C=C[O] + [c]1ccccc1", "bond_dissociation_enthalpy_kj_per_mol": 270.6}
{"bond": "C-H", "radicals_formed": "[CH2]OCN(C)C=COc1ccccc1 + [H]", "bond_dissociation_enthalpy_kj_per_mol": 404.0}
{"bond": "C-H", "radicals_formed": "CO[CH]N(C)C=COc1ccccc1 + [H]", "bond_dissociation_enthalpy_kj_per_mol": 392.1}
{"bond": "C-H", "radicals_formed": "[CH2]N(C=COc1ccccc1)COC + [H]", "bond_dissociation_enthalpy_kj_per_mol": 387.9}
{"bond": "C-H", "radicals_formed": "COCN(C)[C]=COc1ccccc1 + [H]", "bond_dissociation_enthalpy_kj_per_mol": 439.9}
{"bond": "C-H", "radicals_formed": "COCN(C)C=[C]Oc1ccccc1 + [H]", "bond_dissociation_enthalpy_kj_per_mol": 454.7}
{"bond": "C-H", "radicals_formed": "COCN(C)C=COc1[c]cccc1 + [H]", "bond_dissociation_enthalpy_kj_per_mol": 473.9}
{"bond": "C-H", "radicals_formed": "COCN(C)C=COc1c[c]ccc1 + [H]", "bond_dissociation_enthalpy_kj_per_mol": 470.4}
{"bond": "C-H", "radicals_formed": "COCN(C)C=COc1cc[c]cc1 + [H]", "bond_dissociation_enthalpy_kj_per_mol": 475.3}